**Acidities (calculated, isolated molecules, 298.15 K, ±0.5 kcal/mol)**

CC(=O)OC=CCC=O

ion formed: atom, deprotonation enthalpy (kcal/mol)
CC(=O)OC=C[CH-]C=O: C, 345.6
[CH2-]C(=O)OC=CCC=O: C, 356.1

CC(C)C=CCC=O

CC(C)C=C[CH-]C=O: C, 351.1

CCC=CCC=O

CCC=C[CH-]C=O: C, 351.1